Calculated positions (Å), relaxed positions (Å), forces (eV/Å, ±0.009) and work on the way back, half of force times distance (eV), distorted molecules. Atoms in the order of the SMILES, hydrogens last

# CC#CCOCC(=O)OC

C1: at (-1.60, -3.46, 0.04); relaxed (-1.80, -3.54, -0.01); force (-5.92, -2.30, -1.32); work (0.72)
C2: at (-1.62, -2.19, -0.53); relaxed (-1.62, -2.19, -0.53); force (1.03, 1.85, -0.39); work (0.00)
C3: at (-1.47, -1.07, -0.97); relaxed (-1.47, -1.07, -0.97); force (-0.04, 0.14, -0.07); work (0.00)
C4: at (-1.27, 0.29, -1.48); relaxed (-1.27, 0.29, -1.48); force (-0.13, 0.00, -0.07); work (0.00)
O5: at (-1.41, 1.28, -0.48); relaxed (-1.41, 1.28, -0.48); force (-0.02, -0.02, -0.02); work (0.00)
C6: at (-0.49, 1.17, 0.57); relaxed (-0.49, 1.17, 0.57); force (-0.01, 0.00, 0.02); work (0.00)
C7: at (0.91, 1.58, 0.18); relaxed (0.91, 1.58, 0.18); force (0.04, 0.01, -0.02); work (0.00)
O8: at (1.28, 1.90, -0.92); relaxed (1.28, 1.90, -0.92); force (-0.01, -0.01, 0.03); work (0.00)
O9: at (1.71, 1.54, 1.25); relaxed (1.71, 1.54, 1.25); force (-0.01, 0.00, -0.01); work (0.00)
C10: at (3.08, 1.90, 1.00); relaxed (3.08, 1.90, 1.00); force (-0.01, 0.01, -0.02); work (0.00)
H11: at (-1.69, -3.55, 1.08); relaxed (-1.69, -3.55, 1.08); force (0.58, 0.17, 1.67); work (0.00)
H12: at (-1.07, -4.22, -0.43); relaxed (-1.07, -4.22, -0.43); force (1.56, -0.87, -0.57); work (0.00)
H13: at (-2.79, -3.91, -0.25); relaxed (-2.79, -3.91, -0.25); force (2.91, 1.02, 0.74); work (0.00)
H14: at (-2.03, 0.52, -2.22); relaxed (-2.03, 0.52, -2.22); force (0.01, 0.03, 0.00); work (0.00)
H15: at (-0.29, 0.37, -1.96); relaxed (-0.29, 0.37, -1.96); force (0.01, -0.01, 0.01); work (0.00)
H16: at (-0.83, 1.83, 1.37); relaxed (-0.83, 1.83, 1.37); force (0.00, 0.00, -0.01); work (0.00)
H17: at (-0.45, 0.15, 0.97); relaxed (-0.45, 0.15, 0.97); force (0.01, 0.00, 0.01); work (0.00)
H18: at (3.58, 1.83, 1.95); relaxed (3.58, 1.83, 1.95); force (0.01, 0.00, 0.00); work (0.00)
H19: at (3.13, 2.91, 0.61); relaxed (3.13, 2.91, 0.61); force (0.00, -0.01, 0.01); work (0.00)
H20: at (3.52, 1.21, 0.28); relaxed (3.52, 1.21, 0.28); force (0.00, 0.00, 0.01); work (0.00)

Sum of the work: 0.72 eV. Energy above the relaxed shape: 0.87 eV

# S/C=C/C=C\C=C/c1ccncc1

S1: at (3.00, 5.28, 0.38); relaxed (3.00, 5.27, 0.37); force (0.53, -0.49, 0.36); work (0.00)
C2: at (2.87, 3.53, 0.57); relaxed (2.88, 3.54, 0.58); force (1.96, 2.25, 0.76); work (0.02)
C3: at (1.88, 2.78, 0.21); relaxed (1.87, 2.74, 0.20); force (-2.29, -2.70, -0.91); work (0.07)
C4: at (1.88, 1.32, 0.41); relaxed (1.89, 1.32, 0.44); force (0.75, 0.40, 0.70); work (0.01)
C5: at (0.92, 0.43, 0.08); relaxed (0.93, 0.43, 0.10); force (0.29, -0.16, 0.22); work (0.00)
C6: at (-0.27, 0.76, -0.64); relaxed (-0.28, 0.75, -0.63); force (-0.49, 0.06, -0.13); work (0.00)
C7: at (-1.31, -0.06, -0.87); relaxed (-1.31, -0.08, -0.88); force (0.06, -0.98, -0.04); work (0.01)
C8: at (-1.44, -1.49, -0.39); relaxed (-1.48, -1.45, -0.39); force (-0.81, 2.17, -0.98); work (0.06)
C9: at (-1.09, -1.84, 0.88); relaxed (-1.11, -1.87, 0.89); force (-0.43, -2.61, 0.51); work (0.05)
C10: at (-1.34, -3.19, 1.26); relaxed (-1.33, -3.19, 1.27); force (0.52, 1.22, 0.48); work (0.01)
N11: at (-1.90, -4.10, 0.47); relaxed (-1.88, -4.11, 0.47); force (0.15, -0.51, -0.30); work (0.00)
C12: at (-2.24, -3.72, -0.78); relaxed (-2.25, -3.71, -0.74); force (0.07, 1.42, 0.95); work (0.03)
C13: at (-2.12, -2.41, -1.21); relaxed (-2.08, -2.41, -1.21); force (0.78, -0.48, 0.03); work (0.02)
H14: at (1.88, 5.45, -0.29); relaxed (1.83, 5.43, -0.26); force (-0.55, 0.06, -0.31); work (0.01)
H15: at (3.73, 3.13, 1.08); relaxed (3.75, 3.13, 1.09); force (0.06, -0.10, -0.03); work (0.00)
H16: at (0.99, 3.16, -0.27); relaxed (1.01, 3.18, -0.29); force (0.08, 0.38, -0.04); work (0.01)
H17: at (2.74, 0.93, 0.97); relaxed (2.77, 0.94, 0.95); force (-0.26, 0.17, -0.32); work (0.00)
H18: at (1.07, -0.60, 0.37); relaxed (1.09, -0.61, 0.35); force (0.03, 0.20, -0.14); work (0.00)
H19: at (-0.36, 1.75, -1.05); relaxed (-0.34, 1.74, -1.07); force (0.06, 0.09, -0.07); work (0.00)
H20: at (-2.10, 0.30, -1.53); relaxed (-2.10, 0.28, -1.53); force (-0.05, -0.16, 0.15); work (0.00)
H21: at (-0.70, -1.18, 1.62); relaxed (-0.69, -1.17, 1.60); force (0.31, 0.56, 0.21); work (0.00)
H22: at (-1.05, -3.50, 2.29); relaxed (-1.05, -3.52, 2.26); force (-0.38, 0.01, -0.75); work (0.01)
H23: at (-2.69, -4.45, -1.41); relaxed (-2.70, -4.46, -1.38); force (-0.34, -0.73, -0.39); work (0.00)
H24: at (-2.42, -2.11, -2.20); relaxed (-2.41, -2.15, -2.21); force (-0.06, -0.07, 0.03); work (0.00)

Sum of the work: 0.31 eV. Energy above the relaxed shape: 0.31 eV